# Calculated conformers (isolated molecules, atoms numbered as in the SMILES, hydrogens last, ±0.1 kcal/mol)

## OCC/C=C(\C1CCC1)C1CC1

{"conformer": "1", "shape": "H13-O1-C2-C3 -53°; O1-C2-C3-C4 62°; C2-C3-C4-C5 -99°; C4-C5-C6-C7 -140°; C4-C5-C10-C11 88°", "energy_above_the_lowest_kcal_per_mol": 0.00}
{"conformer": "2", "shape": "H13-O1-C2-C3 -51°; O1-C2-C3-C4 62°; C2-C3-C4-C5 -97°; C4-C5-C6-C7 139°; C4-C5-C10-C11 -18°", "energy_above_the_lowest_kcal_per_mol": 0.26}
{"conformer": "3", "shape": "H13-O1-C2-C3 -52°; O1-C2-C3-C4 64°; C2-C3-C4-C5 -98°; C4-C5-C6-C7 -144°; C4-C5-C10-C11 -28°", "energy_above_the_lowest_kcal_per_mol": 0.35}
{"conformer": "4", "shape": "H13-O1-C2-C3 -63°; O1-C2-C3-C4 58°; C2-C3-C4-C5 92°; C4-C5-C6-C7 -153°; C4-C5-C10-C11 -25°", "energy_above_the_lowest_kcal_per_mol": 1.95}
{"conformer": "5", "shape": "H13-O1-C2-C3 -179°; O1-C2-C3-C4 178°; C2-C3-C4-C5 104°; C4-C5-C6-C7 -82°; C4-C5-C10-C11 95°", "energy_above_the_lowest_kcal_per_mol": 2.21}

## OCC/C=C(/CF)C1CC1

{"conformer": "1", "shape": "H11-O1-C2-C3 -55°; O1-C2-C3-C4 64°; C2-C3-C4-C5 -106°; C4-C5-C6-F7 -116°; C4-C5-C8-C9 -126°", "energy_above_the_lowest_kcal_per_mol": 0.00}
{"conformer": "2", "shape": "H11-O1-C2-C3 -178°; O1-C2-C3-C4 66°; C2-C3-C4-C5 -121°; C4-C5-C6-F7 117°; C4-C5-C8-C9 120°", "energy_above_the_lowest_kcal_per_mol": 0.62}
{"conformer": "3", "shape": "H11-O1-C2-C3 176°; O1-C2-C3-C4 -64°; C2-C3-C4-C5 -125°; C4-C5-C6-F7 -118°; C4-C5-C8-C9 -121°", "energy_above_the_lowest_kcal_per_mol": 0.93}
{"conformer": "4", "shape": "H11-O1-C2-C3 174°; O1-C2-C3-C4 -63°; C2-C3-C4-C5 -119°; C4-C5-C6-F7 -107°; C4-C5-C8-C9 66°", "energy_above_the_lowest_kcal_per_mol": 1.17}
{"conformer": "5", "shape": "H11-O1-C2-C3 -178°; O1-C2-C3-C4 -176°; C2-C3-C4-C5 -111°; C4-C5-C6-F7 -107°; C4-C5-C8-C9 138°", "energy_above_the_lowest_kcal_per_mol": 1.33}

## OCC/C=C(\CF)C1CC1

{"conformer": "1", "shape": "H11-O1-C2-C3 -60°; O1-C2-C3-C4 70°; C2-C3-C4-C5 -91°; C4-C5-C6-F7 108°; C4-C5-C8-C9 25°", "energy_above_the_lowest_kcal_per_mol": 0.00}
{"conformer": "2", "shape": "H11-O1-C2-C3 -56°; O1-C2-C3-C4 73°; C2-C3-C4-C5 -91°; C4-C5-C6-F7 101°; C4-C5-C8-C9 -27°", "energy_above_the_lowest_kcal_per_mol": 0.40}
{"conformer": "3", "shape": "H11-O1-C2-C3 65°; O1-C2-C3-C4 -58°; C2-C3-C4-C5 -86°; C4-C5-C6-F7 -122°; C4-C5-C8-C9 -25°", "energy_above_the_lowest_kcal_per_mol": 1.92}
{"conformer": "4", "shape": "H11-O1-C2-C3 -62°; O1-C2-C3-C4 -172°; C2-C3-C4-C5 -94°; C4-C5-C6-F7 -119°; C4-C5-C8-C9 -25°", "energy_above_the_lowest_kcal_per_mol": 2.01}
{"conformer": "5", "shape": "H11-O1-C2-C3 -176°; O1-C2-C3-C4 62°; C2-C3-C4-C5 115°; C4-C5-C6-F7 -91°; C4-C5-C8-C9 100°", "energy_above_the_lowest_kcal_per_mol": 2.13}

## OCC/C=C(\Cc1ccccc1)C1CC1

{"conformer": "1", "shape": "H16-O1-C2-C3 52°; O1-C2-C3-C4 -63°; C2-C3-C4-C5 117°; C4-C5-C6-C7 -116°; C5-C6-C7-C8 -100°", "energy_above_the_lowest_kcal_per_mol": 0.00}
{"conformer": "2", "shape": "H16-O1-C2-C3 -53°; O1-C2-C3-C4 63°; C2-C3-C4-C5 -100°; C4-C5-C6-C7 -113°; C5-C6-C7-C8 65°", "energy_above_the_lowest_kcal_per_mol": 0.42}
{"conformer": "3", "shape": "H16-O1-C2-C3 65°; O1-C2-C3-C4 -58°; C2-C3-C4-C5 -93°; C4-C5-C6-C7 -109°; C5-C6-C7-C8 -115°", "energy_above_the_lowest_kcal_per_mol": 1.79}
{"conformer": "4", "shape": "H16-O1-C2-C3 -62°; O1-C2-C3-C4 180°; C2-C3-C4-C5 116°; C4-C5-C6-C7 -115°; C5-C6-C7-C8 -105°", "energy_above_the_lowest_kcal_per_mol": 2.09}
{"conformer": "5", "shape": "H16-O1-C2-C3 179°; O1-C2-C3-C4 -63°; C2-C3-C4-C5 -124°; C4-C5-C6-C7 108°; C5-C6-C7-C8 -68°", "energy_above_the_lowest_kcal_per_mol": 2.14}

## OCC/C=C(/c1ccc(Cl)cc1)C1CC1

{"conformer": "1", "shape": "H16-O1-C2-C3 -57°; O1-C2-C3-C4 61°; C2-C3-C4-C5 -103°; C4-C5-C6-C7 37°; C4-C5-C13-C14 -140°", "energy_above_the_lowest_kcal_per_mol": 0.00}
{"conformer": "2", "shape": "H16-O1-C2-C3 180°; O1-C2-C3-C4 -176°; C2-C3-C4-C5 -118°; C4-C5-C6-C7 -36°; C4-C5-C13-C14 65°", "energy_above_the_lowest_kcal_per_mol": 1.30}
{"conformer": "3", "shape": "H16-O1-C2-C3 -65°; O1-C2-C3-C4 -175°; C2-C3-C4-C5 -119°; C4-C5-C6-C7 -35°; C4-C5-C13-C14 65°", "energy_above_the_lowest_kcal_per_mol": 1.34}
{"conformer": "4", "shape": "H16-O1-C2-C3 68°; O1-C2-C3-C4 60°; C2-C3-C4-C5 123°; C4-C5-C6-C7 33°; C4-C5-C13-C14 -134°", "energy_above_the_lowest_kcal_per_mol": 1.36}

## OCC/C=C(\c1ccc(Cl)cc1)C1CC1

{"conformer": "1", "shape": "H16-O1-C2-C3 -58°; O1-C2-C3-C4 61°; C2-C3-C4-C5 -116°; C4-C5-C6-C7 -127°; C4-C5-C13-C14 -103°", "energy_above_the_lowest_kcal_per_mol": 0.00}
{"conformer": "2", "shape": "H16-O1-C2-C3 51°; O1-C2-C3-C4 -62°; C2-C3-C4-C5 115°; C4-C5-C6-C7 -93°; C4-C5-C13-C14 25°", "energy_above_the_lowest_kcal_per_mol": 0.72}
{"conformer": "3", "shape": "H16-O1-C2-C3 69°; O1-C2-C3-C4 -60°; C2-C3-C4-C5 -110°; C4-C5-C6-C7 -115°; C4-C5-C13-C14 -24°", "energy_above_the_lowest_kcal_per_mol": 1.53}
{"conformer": "4", "shape": "H16-O1-C2-C3 180°; O1-C2-C3-C4 -175°; C2-C3-C4-C5 -115°; C4-C5-C6-C7 -117°; C4-C5-C13-C14 -96°", "energy_above_the_lowest_kcal_per_mol": 1.53}
{"conformer": "5", "shape": "H16-O1-C2-C3 -68°; O1-C2-C3-C4 -60°; C2-C3-C4-C5 -119°; C4-C5-C6-C7 -97°; C4-C5-C13-C14 -21°", "energy_above_the_lowest_kcal_per_mol": 1.75}